Computed enthalpies of isomers of C9H15NOSi (gas phase, 298.15 K, machine-learned potential, ±2 kJ/mol):

| isomer | ΔH relative to the lowest isomer listed (kJ/mol) |
| --- | --- |
| C=C(CO/C=C/C#N)[Si](C)(C)C | 0.0 |
| C=C(C#N)CO/C=C/[Si](C)(C)C | 0.2 |
| C[Si](C)(C)[C@@H]1N[C@H]1c1ccco1 | 3.5 |
| C[Si](C)(C)[C@@H]1CN1c1ccco1 | 27.2 |
| CC#C[C@@](O)(C#N)C[Si](C)(C)C | 36.6 |